# Bond lengths and angles, computed (gas phase, atoms numbered as in the SMILES, hydrogens last)

## O=C(/C=C/[C@@H](O)CCO)C(F)F

bond: length (Å)
O1=C2: 1.212
C2-C3: 1.474
C3=C4: 1.335
C4-C5: 1.500
C5-O6: 1.410
C5-C7: 1.533
C7-C8: 1.520
C8-O9: 1.431
C2-C10: 1.527
C10-F11: 1.355
C10-F12: 1.356

angle: value (degrees)
O1-C2-C3: 125.3
O1-C2-C10: 118.6
C3-C2-C10: 116.1
C2-C3-C4: 120.2
C3-C4-C5: 124.6
C4-C5-O6: 112.8
C4-C5-C7: 110.7
O6-C5-C7: 112.1
C5-C7-C8: 113.6
C7-C8-O9: 112.4
C2-C10-F11: 109.5
C2-C10-F12: 109.1
F11-C10-F12: 107.4

## O=C(/C=C\[C@@H](O)CCO)C(F)F

bond: length (Å)
O1=C2: 1.216
C2-C3: 1.466
C3=C4: 1.342
C4-C5: 1.495
C5-O6: 1.418
C5-C7: 1.532
C7-C8: 1.512
C8-O9: 1.431
C2-C10: 1.529
C10-F11: 1.356
C10-F12: 1.355

angle: value (degrees)
O1-C2-C3: 126.0
O1-C2-C10: 118.2
C3-C2-C10: 115.8
C2-C3-C4: 123.9
C3-C4-C5: 127.2
C4-C5-O6: 105.9
C4-C5-C7: 111.3
O6-C5-C7: 111.6
C5-C7-C8: 112.0
C7-C8-O9: 108.4
C2-C10-F11: 109.2
C2-C10-F12: 109.7
F11-C10-F12: 107.4

## CO/C(COC(F)(F)F)=N/CCO

bond: length (Å)
C1-O2: 1.427
O2-C3: 1.345
C3-C4: 1.513
C4-O5: 1.432
O5-C6: 1.342
C6-F7: 1.336
C6-F8: 1.318
C6-F9: 1.337
C3=N10: 1.262
N10-C11: 1.456
C11-C12: 1.517
C12-O13: 1.412

angle: value (degrees)
C1-O2-C3: 115.4
O2-C3-C4: 109.8
O2-C3-N10: 122.2
C4-C3-N10: 128.0
C3-C4-O5: 112.3
C4-O5-C6: 115.1
O5-C6-F7: 112.6
O5-C6-F8: 108.0
O5-C6-F9: 112.3
F7-C6-F8: 108.7
F7-C6-F9: 106.6
F8-C6-F9: 108.5
C3-N10-C11: 120.5
N10-C11-C12: 107.5

## CO/C(COC(F)(F)F)=N\CCO

bond: length (Å)
C1-O2: 1.428
O2-C3: 1.351
C3-C4: 1.500
C4-O5: 1.440
O5-C6: 1.340
C6-F7: 1.341
C6-F8: 1.318
C6-F9: 1.335
C3=N10: 1.266
N10-C11: 1.459
C11-C12: 1.514
C12-O13: 1.413

angle: value (degrees)
C1-O2-C3: 119.6
O2-C3-C4: 119.8
O2-C3-N10: 121.5
C4-C3-N10: 118.7
C3-C4-O5: 107.6
C4-O5-C6: 114.5
O5-C6-F7: 112.2
O5-C6-F8: 108.4
O5-C6-F9: 112.6
F7-C6-F8: 108.2
F7-C6-F9: 106.6
F8-C6-F9: 108.8
C3-N10-C11: 117.7
N10-C11-C12: 108.0

## C#C[C@@H]1[C@H]2CCC[C@@H]12

bond: length (Å)
C1#C2: 1.207
C2-C3: 1.437
C3-C4: 1.515
C4-C5: 1.513
C5-C6: 1.537
C6-C7: 1.537
C7-C8: 1.513
C8-C3: 1.515
C8-C4: 1.501

angle: value (degrees)
C1-C2-C3: 179.1
C2-C3-C4: 118.1
C2-C3-C8: 118.1
C4-C3-C8: 59.4
C3-C4-C5: 116.5
C3-C4-C8: 60.3
C5-C4-C8: 108.1
C4-C5-C6: 104.7
C5-C6-C7: 105.1
C6-C7-C8: 104.7
C7-C8-C3: 116.6
C7-C8-C4: 108.1
C3-C8-C4: 60.3

## CP(C)[C@@]12CCCCC[C@@]1(NCc1cnsn1)OCCC2

bond: length (Å)
C1-P2: 1.838
P2-C3: 1.840
P2-C4: 1.892
C4-C5: 1.547
C5-C6: 1.526
C6-C7: 1.526
C7-C8: 1.527
C8-C9: 1.538
C9-C10: 1.530
C10-N11: 1.447
N11-C12: 1.450
C12-C13: 1.498
C13:C14: 1.422
C14:N15: 1.320
N15:S16: 1.626
S16:N17: 1.629
C10-O18: 1.449
O18-C19: 1.417
C19-C20: 1.514
C20-C21: 1.527
C10-C4: 1.561
N17:C13: 1.322
C21-C4: 1.549

angle: value (degrees)
C1-P2-C3: 97.5
C1-P2-C4: 106.6
C3-P2-C4: 101.4
P2-C4-C5: 106.4
P2-C4-C10: 109.2
P2-C4-C21: 115.2
C5-C4-C10: 111.7
C5-C4-C21: 105.1
C10-C4-C21: 109.1
C4-C5-C6: 119.1
C5-C6-C7: 115.5
C6-C7-C8: 113.3
C7-C8-C9: 118.7
C8-C9-C10: 120.2